## Tautomers (calculated, gas phase, 298.15 K, machine-learned potential, ±2 kJ/mol)

tautomer A: tautomer B; ΔH (A to B) (kJ/mol); ΔG (A to B) (kJ/mol)
OC(O)=C1CCCC1C1CC1: O=C(O)C1CCCC1C1CC1; -96; -99
OC(O)=C1CCCC1F: O=C(O)C1CCCC1F; -91; -91
O=[N+]([O-])NC1CCCC1=C(O)O: O=C(O)C1CCCC1N[N+](=O)[O-]; -88; -90